**Proton affinities, computed (isolated molecules, 298.15 K, machine-learned potential, ±0.02 eV)**

**c1ccc(-c2cscn2)cc1**

| ion formed | atom | proton affinity (eV) |
| --- | --- | --- |
| c1ccc(-c2csc[nH+]2)cc1 | N | 9.552 |

**c1ccc(-c2nc(C3CC3)cs2)cc1**

| ion formed | atom | proton affinity (eV) |
| --- | --- | --- |
| c1ccc(-c2[nH+]c(C3CC3)cs2)cc1 | N | 9.805 |

**c1ccc(-c2nccs2)cc1**

| ion formed | atom | proton affinity (eV) |
| --- | --- | --- |
| c1ccc(-c2[nH+]ccs2)cc1 | N | 9.656 |